Reaction thermochemistry (computed, gas phase, 298.15 K, from a machine-learned potential, ±0.02 eV)

| reaction | ΔH (eV) | ΔG (eV) | log10 K |
| --- | --- | --- | --- |
| CC(N=O)S(C)(=O)=O + C = CC + CS(=O)(=O)CN=O | 0.316 | 0.267 | -4.5 |
| CC(N=O)S(C)=O + ClCl = CS(=O)C(C)(Cl)N=O + Cl | -1.252 | -1.214 | 20.5 |